**Conformers, calculated (gas phase, atoms numbered as in the SMILES, hydrogens last, ±0.004 eV)**

**Cc1ccc([C@H]2C=C[C@@H](OC(F)(F)F)C=C2)cc1**

conformer: shape | energy above the lowest (eV)
- 1: C4-C5-C6-C7 117°; C8-C9-O10-C11 -118°; C9-O10-C11-F12 60° | 0.000
- 2: C4-C5-C6-C7 119°; C8-C9-O10-C11 75°; C9-O10-C11-F12 71° | 0.076

**C=C[C@@H](S/C=C\C(=O)O)c1ccccc1**

- 1: C1-C2-C3-S4 116°; C2-C3-S4-C5 -60°; C3-S4-C5-C6 -178°; C5-C6-C7-O8 0°; C6-C7-O9-H22 180° | 0.000
- 2: C1-C2-C3-S4 -128°; C2-C3-S4-C5 -172°; C3-S4-C5-C6 178°; C5-C6-C7-O8 1°; C6-C7-O9-H22 -180° | 0.013
- 3: C1-C2-C3-S4 111°; C2-C3-S4-C5 175°; C3-S4-C5-C6 179°; C5-C6-C7-O8 1°; C6-C7-O9-H22 -180° | 0.022
- 4: C1-C2-C3-S4 -5°; C2-C3-S4-C5 -179°; C3-S4-C5-C6 178°; C5-C6-C7-O8 1°; C6-C7-O9-H22 -180° | 0.047
- 5: C1-C2-C3-S4 118°; C2-C3-S4-C5 76°; C3-S4-C5-C6 -177°; C5-C6-C7-O8 -1°; C6-C7-O9-H22 -180° | 0.056

**O=C(CC(F)F)CC(F)F**

- 1: O1-C2-C3-C4 18°; C2-C3-C4-F5 -171°; O1-C2-C7-C8 22°; C2-C7-C8-F9 72° | 0.000
- 2: O1-C2-C3-C4 10°; C2-C3-C4-F5 73°; O1-C2-C7-C8 -79°; C2-C7-C8-F9 -63° | 0.024
- 3: O1-C2-C3-C4 -12°; C2-C3-C4-F5 -73°; O1-C2-C7-C8 15°; C2-C7-C8-F9 73° | 0.027
- 4: O1-C2-C3-C4 83°; C2-C3-C4-F5 62°; O1-C2-C7-C8 84°; C2-C7-C8-F9 179° | 0.043
- 5: O1-C2-C3-C4 97°; C2-C3-C4-F5 62°; O1-C2-C7-C8 151°; C2-C7-C8-F9 -56° | 0.082

**C1CC[C@@H]2S[C@@H]3CCS[C@H]3CO[C@H]2C1**

- 1: S5 on C4 equatorial; O12 on C13 equatorial | 0.000
- 2: S5 on C4 equatorial; O12 on C13 equatorial | 0.061
- 3: differs in other angles | 0.253
- 4: differs in other angles | 0.327

**C1CC[C@@H]2S[C@H]3CCS[C@@H]3CO[C@H]2C1**

- 1: S5 on C4 equatorial; O12 on C13 equatorial | 0.000
- 2: differs in other angles | 0.196
- 3: differs in other angles | 0.202
- 4: differs in other angles | 0.254

**C1CC[C@H]2OC[C@@H]3SCC[C@@H]3S[C@H]2C1**

- 1: O5 on C4 equatorial; S12 on C13 axial | 0.000
- 2: O5 on C4 equatorial; S12 on C13 axial | 0.170
- 3: differs in other angles | 0.194
- 4: differs in other angles | 0.198